Electron affinities of radicals (computed, isolated molecules, 298.15 K, machine-learned potential, ±1.9 kJ/mol)

radical: anion; electron affinity (kJ/mol)
CSCN[CH]C#N: CSCN[CH-]C#N; 121.8
C=C[C](C=O)C(=O)OC: C=C[C-](C=O)C(=O)OC; 258.6